Calculated reaction thermochemistry (gas phase, 298.15 K, ±1.5 to 4 kJ/mol):

reaction	type	reaction enthalpy (kJ/mol)	Gibbs energy of reaction (kJ/mol)
C#CCC(C)=Cc1ccc(OC)cc1 + nitric acid, O[N+](=O)[O-] → C#CCC(C)=Cc1ccc(OC)cc1[N+](=O)[O-] + water, O	nitration of the aromatic ring with nitric acid	-112	-106
C=C(C)Br + hydrogen, [H][H] → CC(C)Br	hydrogenation of the C=C bond	-130	-94
C=C(C)C#CC + hydrogen, [H][H] → CC#CC(C)C	hydrogenation of the C=C bond	-111	-75
C=C(C)C(C)(C)C + hydrogen, [H][H] → CC(C)C(C)(C)C	hydrogenation of the C=C bond	-116	-80
C=C(C)C(C)=CC(F)F + 1,3-butadiene, C=CC=C → C=C(C)C1(C)CC=CCC1C(F)F	Diels-Alder reaction with 1,3-butadiene	-148	-82
C=C(C)C(C)=CC1CC1 + hydrogen chloride, Cl → CC(=CC1CC1)C(C)(C)Cl	addition of hydrogen chloride to the C=C bond	-61	-15
C=C(C)C(C)C + chlorine, ClCl → C=C(C)C(C)CCl + hydrogen chloride, Cl	chlorination of a saturated carbon	-120	-118
C=C(C)C(F)F + hydrogen bromide, Br → CC(C)(Br)C(F)F	addition of hydrogen bromide to the C=C bond	-76	-28
C=C(C)C(N)=O + water, O → CC(CO)C(N)=O	addition of water to the C=C bond	-38	10
isopropenylcyclobutane, C=C(C)C1CCC1 + water, O → CC(CO)C1CCC1	addition of water to the C=C bond	-27	19
isopropenyloxirane, C=C(C)C1CO1 + bromine, BrBr → CC(Br)(CBr)C1CO1	addition of bromine to the C=C bond	-117	-68
C=C(C)C=O + methanol, CO → C=C(C)C(O)OC	addition of methanol to the carbonyl group	-30	22